Calculated bonds broken and formed (gas phase, 298.15 K, bond dissociation enthalpies in kcal/mol, machine-learned potential, ±0.5 kcal/mol):

CCc1cnco1 + C (methane) -> CC (ethane) + Cc1cnco1
Broken: C-C in CCc1cnco1 76.0, C-H in C (methane) 104.7
Formed: C-C in CC (ethane) 90.0, C-H in Cc1cnco1 88.3
ΔH = 180.7 - 178.3 = 2.4 kcal/mol

CC(=O)COC(=O)NCN + BrBr (bromine) -> NCNC(=O)OCBr + CC(=O)Br
Broken: C-C in CC(=O)COC(=O)NCN 82.1, Br-Br in BrBr (bromine) 46.0
Formed: C-Br in NCNC(=O)OCBr 68.7, C-Br in CC(=O)Br 69.3
ΔH = 128.1 - 138.0 = -9.9 kcal/mol